## Computed electron affinities of radicals (gas phase, 298.15 K, machine-learned potential, ±0.03 eV)

| radical | anion | electron affinity (eV) |
| --- | --- | --- |
| [O]C(=O)c1ccc2nc(-c3ccccc3)[nH]c2c1 | O=C([O-])c1ccc2nc(-c3ccccc3)[nH]c2c1 | 3.629 |
| O=C(O)c1ccc2c(c1)[N]C(c1ccccc1)=N2 | O=C(O)c1ccc2nc(-c3ccccc3)[n-]c2c1 | 3.585 |
| [O]C(=O)c1ccc2nc(C(=O)O)[nH]c2c1 | O=C([O-])c1ccc2nc(C(=O)O)[nH]c2c1 | 3.972 |
| [O]C(=O)c1nc2ccc(C(=O)O)cc2[nH]1 | O=C(O)c1ccc2nc(C(=O)[O-])[nH]c2c1 | 4.350 |
| O=C(O)C1=Nc2ccc(C(=O)O)cc2[N]1 | O=C(O)c1ccc2nc(C(=O)O)[n-]c2c1 | 4.270 |
| [O]C(=O)c1ccc2nc(Cl)[nH]c2c1 | O=C([O-])c1ccc2nc(Cl)[nH]c2c1 | 3.752 |
| O=C(O)c1ccc2c(c1)[N]C(Cl)=N2 | O=C(O)c1ccc2nc(Cl)[n-]c2c1 | 3.861 |
| [O]C(=O)c1ccc2nc(O)[nH]c2c1 | O=C([O-])c1ccc2nc(O)[nH]c2c1 | 3.571 |
| [O]c1nc2ccc(C(=O)O)cc2[nH]1 | O=C(O)c1ccc2nc([O-])[nH]c2c1 | 3.193 |
| O=C(O)c1ccc2c(c1)[N]C(O)=N2 | O=C(O)c1ccc2nc(O)[n-]c2c1 | 3.451 |